**Bond strengths of CC(C)CNS(=O)(=O)CS, calculated (isolated molecules, 298.15 K, machine-learned potential, ±0.5 kcal/mol)**

{"bond": "C-S", "radicals_formed": "CC(C)CN[S](=O)=O + [CH2]S", "bond_dissociation_enthalpy_kcal_per_mol": 67.5}
{"bond": "N-S", "radicals_formed": "CC(C)C[NH] + O=[S](=O)CS", "bond_dissociation_enthalpy_kcal_per_mol": 76.4}
{"bond": "C-S", "radicals_formed": "[CH2]S(=O)(=O)NCC(C)C + sulfanyl radical, [SH]", "bond_dissociation_enthalpy_kcal_per_mol": 76.7}
{"bond": "C-C", "radicals_formed": "isopropyl radical, C[CH]C + [CH2]NS(=O)(=O)CS", "bond_dissociation_enthalpy_kcal_per_mol": 84.1}
{"bond": "S-H", "radicals_formed": "CC(C)CNS(=O)(=O)C[S] + hydrogen atom, [H]", "bond_dissociation_enthalpy_kcal_per_mol": 88.9}
{"bond": "C-C", "radicals_formed": "methyl radical, [CH3] + C[CH]CNS(=O)(=O)CS", "bond_dissociation_enthalpy_kcal_per_mol": 89.4}
{"bond": "C-N", "radicals_formed": "[CH2]C(C)C + [NH]S(=O)(=O)CS", "bond_dissociation_enthalpy_kcal_per_mol": 91.5}
{"bond": "C-H", "radicals_formed": "CC(C)CNS(=O)(=O)[CH]S + hydrogen atom, [H]", "bond_dissociation_enthalpy_kcal_per_mol": 92.8}
{"bond": "C-H", "radicals_formed": "CC(C)[CH]NS(=O)(=O)CS + hydrogen atom, [H]", "bond_dissociation_enthalpy_kcal_per_mol": 94.9}
{"bond": "C-H", "radicals_formed": "C[C](C)CNS(=O)(=O)CS + hydrogen atom, [H]", "bond_dissociation_enthalpy_kcal_per_mol": 97.4}
{"bond": "N-H", "radicals_formed": "CC(C)C[N]S(=O)(=O)CS + hydrogen atom, [H]", "bond_dissociation_enthalpy_kcal_per_mol": 101.2}
{"bond": "C-H", "radicals_formed": "[CH2]C(C)CNS(=O)(=O)CS + hydrogen atom, [H]", "bond_dissociation_enthalpy_kcal_per_mol": 101.9}